Conformers (computed, gas phase, atoms numbered as in the SMILES, hydrogens last, from a machine-learned potential, ±0.4 kJ/mol)

N#C[C@]12[C@H](C(=O)[C@@H]3CCc4ccncc4C3)CCC[C@H]1[C@H]2O:

conformer: shape | ΔE (kJ/mol)
1: C3-C4-C5-O6 -114°; C4-C5-C7-C8 -148°; C20-C21-O22-H42 -75° | 0.0
2: C3-C4-C5-O6 -37°; C4-C5-C7-C8 -87°; C20-C21-O22-H42 -84° | 2.1
3: C3-C4-C5-O6 -125°; C4-C5-C7-C8 -145°; C20-C21-O22-H42 -80° | 4.8
4: C3-C4-C5-O6 -81°; C4-C5-C7-C8 -59°; C20-C21-O22-H42 -76° | 5.5
5: C3-C4-C5-O6 -63°; C4-C5-C7-C8 -168°; C20-C21-O22-H42 -84° | 6.9

N#C[C@]12[C@@H](C(=O)[C@@H]3CCc4ccncc4C3)CCC[C@@H]1[C@H]2O:

1: C3-C4-C5-O6 11°; C4-C5-C7-C8 -147°; C20-C21-O22-H42 50°; hydrogen bond O22-H···O6 1.84 Å | 0.0
2: C3-C4-C5-O6 9°; C4-C5-C7-C8 -132°; C20-C21-O22-H42 52°; hydrogen bond O22-H···O6 1.84 Å | 0.4
3: C3-C4-C5-O6 48°; C4-C5-C7-C8 -62°; C20-C21-O22-H42 35°; hydrogen bond O22-H···O6 1.99 Å | 5.8
4: C3-C4-C5-O6 103°; C4-C5-C7-C8 -86°; C20-C21-O22-H42 -68° | 6.3
5: C3-C4-C5-O6 45°; C4-C5-C7-C8 -62°; C20-C21-O22-H42 36°; hydrogen bond O22-H···O6 1.97 Å | 6.7

C=C(COC)CO/C=C/C(F)(F)F:

1: C1-C2-C3-O4 -126°; C2-C3-O4-C5 -174°; C1-C2-C6-O7 -122°; C2-C6-O7-C8 -177°; C6-O7-C8-C9 0° | 0.0
2: C1-C2-C3-O4 -127°; C2-C3-O4-C5 70°; C1-C2-C6-O7 -1°; C2-C6-O7-C8 180°; C6-O7-C8-C9 0° | 0.4
3: C1-C2-C3-O4 119°; C2-C3-O4-C5 177°; C1-C2-C6-O7 -17°; C2-C6-O7-C8 -78°; C6-O7-C8-C9 3° | 0.6
4: C1-C2-C3-O4 -118°; C2-C3-O4-C5 -175°; C1-C2-C6-O7 -111°; C2-C6-O7-C8 -98°; C6-O7-C8-C9 5° | 1.1
5: C1-C2-C3-O4 -4°; C2-C3-O4-C5 178°; C1-C2-C6-O7 -124°; C2-C6-O7-C8 -178°; C6-O7-C8-C9 0° | 2.1